# Computed heats of reaction (isolated molecules, 298.15 K, ±3 kJ/mol)

| reaction | type | ΔH (kJ/mol) | ΔG (kJ/mol) |
| --- | --- | --- | --- |
| CN(C)CC(=O)Oc1ccccc1 + nitric acid (O[N+](=O)[O-]) ⇌ CN(C)CC(=O)Oc1cccc([N+](=O)[O-])c1 + water (O) | nitration of the aromatic ring with nitric acid | -124.5 | -117.4 |
| COCC(=O)Oc1ccccc1 + chlorine (ClCl) ⇌ COCC(=O)Oc1ccccc1Cl + hydrogen chloride (Cl) | chlorination of the aromatic ring | -119.3 | -115.9 |